**Calculated conformers (gas phase, atoms numbered as in the SMILES, hydrogens last, from a machine-learned potential, ±0.1 kcal/mol)**

NCN=C=O:

| conformer | shape | relative energy (kcal/mol) |
| --- | --- | --- |
| 1 | H6-N1-C2-N3 -60°; N1-C2-N3-C4 180° | 0.00 |
| 2 | H6-N1-C2-N3 67°; N1-C2-N3-C4 166° | 3.13 |

9
NCN=C=O conformer 1, 0.00 kcal/mol
N -1.098 1.173 0.246
C 0.167 0.506 0.263
N 0.134 -0.835 -0.331
C 0.961 -1.693 -0.508
O 1.670 -2.596 -0.734
H -1.434 1.279 -0.700
H -1.789 0.643 0.757
H 0.502 0.416 1.294
H 0.888 1.106 -0.287

9
NCN=C=O conformer 2, 3.13 kcal/mol
N -0.489 1.445 0.227
C 0.140 0.280 -0.356
N -0.138 -0.859 0.488
C -0.036 -2.051 0.366
O 0.018 -3.220 0.370
H -0.040 1.686 1.101
H -0.392 2.235 -0.395
H 1.226 0.360 -0.458
H -0.289 0.123 -1.344

O=C=NC[C@@H]1CO1:

| conformer | shape | relative energy (kcal/mol) |
| --- | --- | --- |
| 1 | C2-N3-C4-C5 53°; N3-C4-C5-C6 27° | 0.00 |
| 2 | C2-N3-C4-C5 -57°; N3-C4-C5-C6 142° | 0.70 |
| 3 | C2-N3-C4-C5 148°; N3-C4-C5-C6 -98° | 1.46 |

12
O=C=NC[C@@H]1CO1 conformer 1, 0.00 kcal/mol
O -0.464 -2.323 1.911
C 0.218 -1.621 1.274
N 1.039 -0.903 0.751
C 1.065 -0.262 -0.539
C -0.168 0.559 -0.815
C -0.974 1.153 0.245
O -1.404 -0.034 -0.441
H 1.173 -1.016 -1.321
H 1.941 0.383 -0.580
H -0.173 1.030 -1.792
H -0.690 0.999 1.277
H -1.562 2.035 0.031

12
O=C=NC[C@@H]1CO1 conformer 2, 0.70 kcal/mol
O 2.461 0.101 2.354
C 1.498 0.528 1.849
N 0.538 1.108 1.401
C -0.541 0.681 0.538
C -0.019 0.129 -0.754
C -0.653 -1.026 -1.384
O 0.570 -1.166 -0.653
H -1.139 -0.079 1.042
H -1.173 1.545 0.346
H 0.540 0.822 -1.373
H -1.517 -1.478 -0.913
H -0.564 -1.165 -2.452

12
O=C=NC[C@@H]1CO1 conformer 3, 1.46 kcal/mol
O 0.249 -3.613 -1.026
C 0.212 -2.445 -0.974
N 0.305 -1.245 -0.965
C -0.575 -0.152 -0.613
C 0.239 0.987 -0.072
C 0.372 1.189 1.366
O -0.524 1.992 0.586
H -1.308 -0.456 0.134
H -1.109 0.174 -1.505
H 1.019 1.359 -0.726
H -0.112 0.494 2.040
H 1.232 1.717 1.756